Reaction energies, calculated (isolated molecules, 298.15 K, ±3 kJ/mol):

{"reaction": "COc1cc([N+](=O)[O-])[nH]n1 + ClCl -> COc1n[nH]c([N+](=O)[O-])c1Cl + Cl", "heat_of_reaction_kj_per_mol": -92.7, "delta_g_kj_per_mol": -91.3}
{"reaction": "COc1cc([N+](=O)[O-])[nH]n1 + 3 [H][H] -> COc1cc(N)[nH]n1 + 2 O", "heat_of_reaction_kj_per_mol": -467.2, "delta_g_kj_per_mol": -455.6}
{"reaction": "CCN1CCC(N(C)C)CC1=O + ClCl -> CCN1CCC(Cl)(N(C)C)CC1=O + Cl", "heat_of_reaction_kj_per_mol": -155.1, "delta_g_kj_per_mol": -150.9}
{"reaction": "CCN1CCC(N(C)C)CC1=O + C -> CC + CN1CCC(N(C)C)CC1=O", "heat_of_reaction_kj_per_mol": 18.4, "delta_g_kj_per_mol": 13.4}
{"reaction": "NC1COC(c2ccccc2)C1 + ClCl -> NC1COC(c2cccc(Cl)c2)C1 + Cl", "heat_of_reaction_kj_per_mol": -125.0, "delta_g_kj_per_mol": -122.1}
{"reaction": "NC1COC(c2ccccc2)C1 + O[N+](=O)[O-] -> NC1COC(c2cccc([N+](=O)[O-])c2)C1 + O", "heat_of_reaction_kj_per_mol": -130.8, "delta_g_kj_per_mol": -124.1}